Conformers of N#C[C@H]1C[C@H](OCCCC[C@H]2C[C@H](C(F)(F)F)CN2)[C@H]1SCN, computed (isolated molecules, atoms numbered as in the SMILES, hydrogens last, ±0.4 kJ/mol):

| conformer | shape | energy above the lowest (kJ/mol) |
| --- | --- | --- |
| 1 | C4-C5-O6-C7 89°; C5-O6-C7-C8 168°; O6-C7-C8-C9 -79°; C7-C8-C9-C10 56°; C8-C9-C10-C11 74°; hydrogen bond N19-H···O6 2.07 Å | 0.00 |
| 2 | C4-C5-O6-C7 81°; C5-O6-C7-C8 -177°; O6-C7-C8-C9 64°; C7-C8-C9-C10 -178°; C8-C9-C10-C11 -62° | 13.34 |
| 3 | C4-C5-O6-C7 92°; C5-O6-C7-C8 179°; O6-C7-C8-C9 -175°; C7-C8-C9-C10 -63°; C8-C9-C10-C11 -173° | 21.32 |
| 4 | C4-C5-O6-C7 86°; C5-O6-C7-C8 172°; O6-C7-C8-C9 -66°; C7-C8-C9-C10 175°; C8-C9-C10-C11 173° | 21.93 |